**Bond dissociation enthalpies of O=CC1CCCC(C=O)O1 (computed, gas phase, 298.15 K, some bonds left out, from a machine-learned potential, ±2 kJ/mol)**

bond: radicals formed; bond dissociation enthalpy (kJ/mol)
C-C: [CH]=O + O=CC1CCC[CH]O1; 333.7
C-H: O=[C]C1CCCC(C=O)O1 + [H]; 376.5
C-H: O=CC1[CH]CCC(C=O)O1 + [H]; 420.6
C-H: O=CC1C[CH]CC(C=O)O1 + [H]; 416.4